Computed reaction enthalpies from bond strengths (gas phase, 298.15 K, bond dissociation enthalpies in kcal/mol, ±0.5 kcal/mol)

Oc1ccc(C(F)(F)F)s1 + O (water) -> OC(F)(F)F + Oc1cccs1 (2-hydroxythiophene)
Broken: C-C in Oc1ccc(C(F)(F)F)s1 114.3, O-H in O (water) 118.6
Formed: C-O in OC(F)(F)F 114.6, C-H in Oc1cccs1 (2-hydroxythiophene) 118.0
ΔH = 232.9 - 232.6 = 0.3 kcal/mol